Computed reaction enthalpies from bond strengths (gas phase, 298.15 K, bond dissociation enthalpies in kJ/mol, ±3 kJ/mol)

CC(C)(C)c1ncc(C(F)(F)F)cn1 + Br → CC(C)(C)c1ncc(Br)cn1 + FC(F)F
Broken: C-C in CC(C)(C)c1ncc(C(F)(F)F)cn1 460.2, Br-H in Br 364.7
Formed: C-Br in CC(C)(C)c1ncc(Br)cn1 343.8, C-H in FC(F)F 446.1
ΔH = 824.9 - 789.9 = 35.0 kJ/mol